Bond dissociation enthalpies (calculated, gas phase, 298.15 K, machine-learned potential, ±0.02 eV):

SC1CCNCC1:

bond: radicals formed | bond dissociation enthalpy (eV)
- C-S: sulfanyl radical ([SH]) + [CH]1CCNCC1 | 3.258
- S-H: [S]C1CCNCC1 + hydrogen atom ([H]) | 3.804
- C-H: S[C]1CCNCC1 + hydrogen atom ([H]) | 4.051
- C-H: SC1[CH]CNCC1 + hydrogen atom ([H]) | 4.374
- C-H: SC1C[CH]NCC1 + hydrogen atom ([H]) | 3.982
- N-H: SC1CC[N]CC1 + hydrogen atom ([H]) | 4.149

SN1CCC(C2CC2)CC1:

- N-S: sulfanyl radical ([SH]) + C1CC(C2CC2)CC[N]1 | 2.671
- C-C: SN1CC[CH]CC1 + [CH]1CC1 | 4.205
- S-H: [S]N1CCC(C2CC2)CC1 + hydrogen atom ([H]) | 2.976
- C-H: SN1[CH]CC(C2CC2)CC1 + hydrogen atom ([H]) | 3.986
- C-H: SN1C[CH]C(C2CC2)CC1 + hydrogen atom ([H]) | 4.336
- C-H: SN1CC[C](C2CC2)CC1 + hydrogen atom ([H]) | 4.109
- C-H: SN1CCC([C]2CC2)CC1 + hydrogen atom ([H]) | 4.548
- C-H: SN1CCC(C2[CH]C2)CC1 + hydrogen atom ([H]) | 4.643

SN1CCC(Cc2ccccc2)CC1:

- N-S: sulfanyl radical ([SH]) + c1ccc(CC2CC[N]CC2)cc1 | 2.751
- C-C: SN1CC[CH]CC1 + benzyl radical ([CH2]c1ccccc1) | 3.378
- C-C: [CH2]C1CCN(S)CC1 + phenyl radical ([c]1ccccc1) | 4.493
- S-H: [S]N1CCC(Cc2ccccc2)CC1 + hydrogen atom ([H]) | 3.054
- C-H: SN1[CH]CC(Cc2ccccc2)CC1 + hydrogen atom ([H]) | 4.069
- C-H: SN1C[CH]C(Cc2ccccc2)CC1 + hydrogen atom ([H]) | 4.364
- C-H: SN1CC[C](Cc2ccccc2)CC1 + hydrogen atom ([H]) | 4.249
- C-H: SN1CCC([CH]c2ccccc2)CC1 + hydrogen atom ([H]) | 3.854
- C-H: SN1CCC(Cc2[c]cccc2)CC1 + hydrogen atom ([H]) | 4.881
- C-H: SN1CCC(Cc2c[c]ccc2)CC1 + hydrogen atom ([H]) | 4.877
- C-H: SN1CCC(Cc2cc[c]cc2)CC1 + hydrogen atom ([H]) | 4.896

c1ccc(C2CCN(C3CC3)CC2)cc1:

- C-C: phenyl radical ([c]1ccccc1) + [CH]1CCN(C2CC2)CC1 | 4.436
- C-N: c1ccc(C2CC[N]CC2)cc1 + [CH]1CC1 | 3.998
- C-H: [c]1ccc(C2CCN(C3CC3)CC2)cc1 + hydrogen atom ([H]) | 4.892
- C-H: [c]1cccc(C2CCN(C3CC3)CC2)c1 + hydrogen atom ([H]) | 4.872
- C-H: [c]1ccccc1C1CCN(C2CC2)CC1 + hydrogen atom ([H]) | 4.856
- C-H: c1ccc([C]2CCN(C3CC3)CC2)cc1 + hydrogen atom ([H]) | 3.841
- C-H: [CH]1CN(C2CC2)CCC1c1ccccc1 + hydrogen atom ([H]) | 4.347
- C-H: [CH]1CC(c2ccccc2)CCN1C1CC1 + hydrogen atom ([H]) | 4.015
- C-H: c1ccc(C2CCN([C]3CC3)CC2)cc1 + hydrogen atom ([H]) | 4.314
- C-H: [CH]1CC1N1CCC(c2ccccc2)CC1 + hydrogen atom ([H]) | 4.745

c1ccc(C2CCN(c3ccccc3)CC2)cc1:

- C-C: phenyl radical ([c]1ccccc1) + [CH]1CCN(c2ccccc2)CC1 | 4.439
- C-N: c1ccc(C2CC[N]CC2)cc1 + phenyl radical ([c]1ccccc1) | 4.155
- C-H: [c]1ccc(C2CCN(c3ccccc3)CC2)cc1 + hydrogen atom ([H]) | 4.895
- C-H: [c]1cccc(C2CCN(c3ccccc3)CC2)c1 + hydrogen atom ([H]) | 4.874
- C-H: [c]1ccccc1C1CCN(c2ccccc2)CC1 + hydrogen atom ([H]) | 4.856
- C-H: c1ccc([C]2CCN(c3ccccc3)CC2)cc1 + hydrogen atom ([H]) | 3.847
- C-H: [CH]1CN(c2ccccc2)CCC1c1ccccc1 + hydrogen atom ([H]) | 4.356
- C-H: [CH]1CC(c2ccccc2)CCN1c1ccccc1 + hydrogen atom ([H]) | 3.923
- C-H: [c]1ccccc1N1CCC(c2ccccc2)CC1 + hydrogen atom ([H]) | 4.829
- C-H: [c]1cccc(N2CCC(c3ccccc3)CC2)c1 + hydrogen atom ([H]) | 4.859
- C-H: [c]1ccc(N2CCC(c3ccccc3)CC2)cc1 + hydrogen atom ([H]) | 4.918

c1ccc(CC2CCNCC2)cc1:

- C-C: phenyl radical ([c]1ccccc1) + [CH2]C1CCNCC1 | 4.496
- C-C: benzyl radical ([CH2]c1ccccc1) + [CH]1CCNCC1 | 3.364
- C-H: [c]1ccc(CC2CCNCC2)cc1 + hydrogen atom ([H]) | 4.893
- C-H: [c]1cccc(CC2CCNCC2)c1 + hydrogen atom ([H]) | 4.874
- C-H: [c]1ccccc1CC1CCNCC1 + hydrogen atom ([H]) | 4.880
- C-H: [CH](c1ccccc1)C1CCNCC1 + hydrogen atom ([H]) | 3.848
- C-H: c1ccc(C[C]2CCNCC2)cc1 + hydrogen atom ([H]) | 4.236
- C-H: [CH]1CNCCC1Cc1ccccc1 + hydrogen atom ([H]) | 4.355
- C-H: [CH]1CC(Cc2ccccc2)CCN1 + hydrogen atom ([H]) | 3.981
- N-H: c1ccc(CC2CC[N]CC2)cc1 + hydrogen atom ([H]) | 4.131